# Bond lengths and angles (calculated, isolated molecules, atoms numbered as in the SMILES, hydrogens last)

## COC(=O)CSC(=O)CSC

| bond | length (Å) |
| --- | --- |
| C1-O2 | 1.433 |
| O2-C3 | 1.338 |
| C3=O4 | 1.202 |
| C3-C5 | 1.514 |
| C5-S6 | 1.792 |
| S6-C7 | 1.775 |
| C7=O8 | 1.207 |
| C7-C9 | 1.515 |
| C9-S10 | 1.797 |
| S10-C11 | 1.802 |

| angle | value (degrees) |
| --- | --- |
| C1-O2-C3 | 114.3 |
| O2-C3-O4 | 124.2 |
| O2-C3-C5 | 109.6 |
| O4-C3-C5 | 126.1 |
| C3-C5-S6 | 112.6 |
| C5-S6-C7 | 96.1 |
| S6-C7-O8 | 122.5 |
| S6-C7-C9 | 115.1 |
| O8-C7-C9 | 122.4 |
| C7-C9-S10 | 114.2 |
| C9-S10-C11 | 98.5 |

## CN(CB(O)O)C(=O)C[C@H]1CO1

| bond | length (Å) |
| --- | --- |
| C1-N2 | 1.453 |
| N2-C3 | 1.472 |
| C3-B4 | 1.592 |
| B4-O5 | 1.363 |
| B4-O6 | 1.352 |
| N2-C7 | 1.341 |
| C7=O8 | 1.238 |
| C7-C9 | 1.516 |
| C9-C10 | 1.504 |
| C10-C11 | 1.459 |
| C11-O12 | 1.433 |
| O12-C10 | 1.432 |

| angle | value (degrees) |
| --- | --- |
| C1-N2-C3 | 116.4 |
| C1-N2-C7 | 125.1 |
| C3-N2-C7 | 118.5 |
| N2-C3-B4 | 113.3 |
| C3-B4-O5 | 118.2 |
| C3-B4-O6 | 121.5 |
| O5-B4-O6 | 120.3 |
| N2-C7-O8 | 121.7 |
| N2-C7-C9 | 119.6 |
| O8-C7-C9 | 118.6 |
| C7-C9-C10 | 110.7 |
| C9-C10-C11 | 121.3 |
| C9-C10-O12 | 116.0 |
| C11-C10-O12 | 59.4 |

## O=C(C/C=N/O)Nc1cnco1

| bond | length (Å) |
| --- | --- |
| O1=C2 | 1.212 |
| C2-C3 | 1.523 |
| C3-C4 | 1.493 |
| C4=N5 | 1.274 |
| N5-O6 | 1.397 |
| C2-N7 | 1.367 |
| N7-C8 | 1.381 |
| C8:C9 | 1.352 |
| C9:N10 | 1.397 |
| N10:C11 | 1.283 |
| C11:O12 | 1.364 |
| O12:C8 | 1.359 |

| angle | value (degrees) |
| --- | --- |
| O1-C2-C3 | 123.3 |
| O1-C2-N7 | 122.9 |
| C3-C2-N7 | 113.8 |
| C2-C3-C4 | 113.0 |
| C3-C4-N5 | 118.6 |
| C4-N5-O6 | 110.9 |
| C2-N7-C8 | 123.0 |
| N7-C8-C9 | 136.2 |
| N7-C8-O12 | 114.5 |
| C9-C8-O12 | 109.3 |
| C8-C9-N10 | 107.7 |
| C9-N10-C11 | 104.9 |
| N10-C11-O12 | 114.6 |
| C11-O12-C8 | 103.5 |

## O=C(C/C=N\O)Nc1cnco1

| bond | length (Å) |
| --- | --- |
| O1=C2 | 1.212 |
| C2-C3 | 1.523 |
| C3-C4 | 1.499 |
| C4=N5 | 1.276 |
| N5-O6 | 1.412 |
| C2-N7 | 1.366 |
| N7-C8 | 1.380 |
| C8:C9 | 1.353 |
| C9:N10 | 1.397 |
| N10:C11 | 1.283 |
| C11:O12 | 1.364 |
| O12:C8 | 1.360 |

| angle | value (degrees) |
| --- | --- |
| O1-C2-C3 | 123.1 |
| O1-C2-N7 | 123.0 |
| C3-C2-N7 | 113.9 |
| C2-C3-C4 | 112.2 |
| C3-C4-N5 | 126.7 |
| C4-N5-O6 | 111.1 |
| C2-N7-C8 | 122.6 |
| N7-C8-C9 | 136.2 |
| N7-C8-O12 | 114.6 |
| C9-C8-O12 | 109.2 |
| C8-C9-N10 | 107.8 |
| C9-N10-C11 | 104.9 |
| N10-C11-O12 | 114.6 |
| C11-O12-C8 | 103.5 |

## CCOc1nnccc1C(=O)[C@H]1CNC[C@H](OC(F)(F)F)[C@H]1C

| bond | length (Å) |
| --- | --- |
| C1-C2 | 1.510 |
| C2-O3 | 1.444 |
| O3-C4 | 1.339 |
| C4:N5 | 1.324 |
| N5:N6 | 1.334 |
| N6:C7 | 1.325 |
| C7:C8 | 1.395 |
| C8:C9 | 1.377 |
| C9-C10 | 1.504 |
| C10=O11 | 1.216 |
| C10-C12 | 1.510 |
| C12-C13 | 1.570 |
| C13-N14 | 1.453 |
| N14-C15 | 1.453 |
| C15-C16 | 1.529 |
| C16-O17 | 1.461 |
| O17-C18 | 1.332 |
| C18-F19 | 1.341 |
| C18-F20 | 1.323 |
| C18-F21 | 1.341 |
| C16-C22 | 1.526 |
| C22-C23 | 1.522 |
| C9:C4 | 1.413 |
| C22-C12 | 1.532 |

| angle | value (degrees) |
| --- | --- |
| C1-C2-O3 | 111.3 |
| C2-O3-C4 | 118.0 |
| O3-C4-N5 | 118.3 |
| O3-C4-C9 | 118.1 |
| N5-C4-C9 | 123.5 |
| C4-N5-N6 | 120.4 |
| N5-N6-C7 | 119.1 |
| N6-C7-C8 | 123.0 |
| C7-C8-C9 | 118.7 |
| C8-C9-C10 | 117.9 |
| C8-C9-C4 | 115.2 |
| C10-C9-C4 | 126.9 |
| C9-C10-O11 | 117.9 |
| C9-C10-C12 | 120.4 |